Geometry (calculated, isolated molecules, Å, at the energy minimum)

**CC[C@H]1C[C@@H](O)CCCC[C@@H]1[N+](=O)[O-], C10H19NO3**

Rotational constants (GHz): 0.868, 0.566, 0.403

33
CC[C@H]1C[C@@H](O)CCCC[C@@H]1[N+](=O)[O-]
C -1.058 0.665 -2.079
C -1.253 0.398 0.505
C 0.006 -0.975 2.226
H -2.012 0.073 1.222
C 1.503 0.907 -1.828
H -1.921 -1.956 1.981
C -1.825 0.120 -0.883
H 1.636 1.733 -2.529
H 0.215 -1.135 0.115
H 2.419 0.315 -1.877
H -3.655 0.387 -0.253
H 2.239 2.179 -0.272
H -1.895 -0.971 -1.001
C 0.329 0.053 -2.312
O -3.123 0.696 -0.990
H -0.326 -0.224 2.949
H -0.996 1.753 -1.990
N 2.538 -0.182 0.826
H -1.693 0.471 -2.943
H 1.012 -1.275 2.528
C 1.254 0.611 0.759
H 0.379 -0.941 -1.868
O 3.467 0.324 1.440
C 1.372 1.541 -0.447
H 0.504 2.200 -0.423
C 0.058 -0.333 0.835
O 2.594 -1.248 0.231
H -0.937 -2.617 3.279
H 1.290 1.222 1.660
C -0.899 -2.196 2.276
H -1.159 1.477 0.645
H 0.469 -0.103 -3.382
H -0.531 -2.969 1.601

**CSc1cccc2ccc(C#N)cc12, C12H9NS**

Rotational constants (GHz): 0.856, 0.526, 0.341

23
CSc1cccc2ccc(C#N)cc12
C 2.720 0.267 0.555
H 2.519 -1.392 1.872
H 0.391 -2.418 2.486
C 0.597 -0.756 1.127
C 2.782 2.203 -0.962
C -2.020 0.505 -2.483
H -0.947 0.519 -2.658
C -1.508 0.070 0.171
H -2.400 -0.509 -2.574
H 3.796 0.322 0.636
H 0.149 1.885 -0.996
S -2.424 1.185 -0.856
C 2.008 -0.682 1.236
C -0.141 -1.727 1.846
N 3.397 3.005 -1.527
C 2.034 1.199 -0.262
C 0.664 1.154 -0.389
H -2.066 -2.523 2.289
C -0.086 0.168 0.291
H -2.511 1.144 -3.214
C -2.188 -0.887 0.887
H -3.263 -0.948 0.789
C -1.504 -1.785 1.735

**CSC[C@H](O)CCc1ccccc1, C11H16OS**

Rotational constants (GHz): 1.150, 0.365, 0.324

29
CSC[C@H](O)CCc1ccccc1
H 2.333 2.985 -0.044
H -0.126 -0.807 2.846
H 0.654 2.821 -0.618
C 1.322 3.378 0.036
H 0.972 -2.985 -0.386
H -1.921 -0.241 -3.299
C -1.514 -0.881 -1.293
C -0.708 -1.652 -0.455
H -0.812 -2.675 1.415
C 0.950 1.571 2.094
H 0.143 0.776 0.273
C -1.284 -0.841 -2.664
H 1.969 1.262 1.857
S 0.769 3.335 1.751
H -1.942 -1.336 1.257
H -0.060 -1.545 -4.284
H -2.321 -0.304 -0.859
C 0.340 -2.379 -1.023
H -1.377 2.096 1.571
C -0.239 -1.571 -3.218
C -0.058 0.708 1.349
O -1.384 1.132 1.614
C -0.926 -1.659 1.033
C 0.056 -0.744 1.771
H 1.080 -1.080 1.585
H 1.387 -2.914 -2.816
C 0.575 -2.340 -2.392
H 1.323 4.422 -0.267
H 0.798 1.469 3.169

**F[C@H]1C[C@H]1OC(F)(F)F, C4H4F4O**

Rotational constants (GHz): 3.106, 1.152, 1.035

13
F[C@H]1C[C@H]1OC(F)(F)F
H 1.127 -0.342 -0.998
C 0.627 -0.541 1.173
F -1.837 2.107 -1.199
C 0.071 -1.712 0.431
H -0.968 -1.922 0.634
F 0.131 1.746 -1.998
F -0.102 2.242 0.073
O -0.851 0.269 -0.656
H 0.701 -2.560 0.215
C 0.318 -0.421 -0.287
C -0.662 1.573 -0.933
H 1.654 -0.523 1.504
F -0.208 0.084 2.040